# Calculated effects of one substituent (gas phase, 298.15 K, ±0.6 kcal/mol)

## Bond dissociation enthalpy

substituent	molecule	product	bond dissociation enthalpy (kcal/mol)
2-hydroxyethyl	OCCCCCOc1ccccc1	OCCC[CH]COc1ccccc1 + [H]	98.6
tert-butyl	CC(C)(C)CCCOc1ccccc1	CC(C)(C)C[CH]COc1ccccc1 + [H]	99.8
H	CCCOc1ccccc1	C[CH]COc1ccccc1 + [H]	100.1
formyl	O=CCCCOc1ccccc1	O=CC[CH]COc1ccccc1 + [H]	100.8
chloromethyl	ClCCCCOc1ccccc1	ClCC[CH]COc1ccccc1 + [H]	101.0
propynyl	CC#CCCCOc1ccccc1	CC#CC[CH]COc1ccccc1 + [H]	101.7

substituent	molecule	product	bond dissociation enthalpy (kcal/mol)
dimethylamino	CN(C)c1cc(CN)n[nH]1	CN(C)C1=CC(CN)=N[N]1 + [H]	86.1
methylthio	CSc1cc(CN)n[nH]1	CSC1=CC(CN)=N[N]1 + [H]	96.3
mercapto	NCc1cc(S)[nH]n1	NCC1=N[N]C(S)=C1 + [H]	96.8
phenyl	NCc1cc(-c2ccccc2)[nH]n1	NCC1=N[N]C(c2ccccc2)=C1 + [H]	98.3
acetoxy	CC(=O)Oc1cc(CN)n[nH]1	CC(=O)OC1=CC(CN)=N[N]1 + [H]	99.8
chloro	NCc1cc(Cl)[nH]n1	NCC1=N[N]C(Cl)=C1 + [H]	101.4
methyl	Cc1cc(CN)n[nH]1	CC1=CC(CN)=N[N]1 + [H]	102.4
carbamoyl	NCc1cc(C(N)=O)[nH]n1	NCC1=N[N]C(C(N)=O)=C1 + [H]	104.9
acetyl	CC(=O)c1cc(CN)n[nH]1	CC(=O)C1=CC(CN)=N[N]1 + [H]	107.6
methylsulfonyl	CS(=O)(=O)c1cc(CN)n[nH]1	CS(=O)(=O)C1=CC(CN)=N[N]1 + [H]	107.7
formyl	NCc1cc(C=O)[nH]n1	NCC1=N[N]C(C=O)=C1 + [H]	109.1
nitro	NCc1cc([N+](=O)[O-])[nH]n1	NCC1=N[N]C([N+](=O)[O-])=C1 + [H]	109.3

## Deprotonation enthalpy

substituent	molecule	product	deprotonation enthalpy (kcal/mol)
carboxy	O=C(O)CNC(=O)NCCc1ccccc1	O=C(O)C[N-]C(=O)NCCc1ccccc1	337.9
formyl	O=CCNC(=O)NCCc1ccccc1	O=CC[N-]C(=O)NCCc1ccccc1	348.3
acetamido	CC(=O)NCNC(=O)NCCc1ccccc1	CC(=O)NC[N-]C(=O)NCCc1ccccc1	349.5
acetyl	CC(=O)CNC(=O)NCCc1ccccc1	CC(=O)C[N-]C(=O)NCCc1ccccc1	350.9
fluoro	O=C(NCF)NCCc1ccccc1	O=C([N-]CF)NCCc1ccccc1	351.4
ethynyl	C#CCNC(=O)NCCc1ccccc1	C#CC[N-]C(=O)NCCc1ccccc1	351.5
methoxycarbonyl	COC(=O)CNC(=O)NCCc1ccccc1	COC(=O)C[N-]C(=O)NCCc1ccccc1	351.8
hydroxy	O=C(NCO)NCCc1ccccc1	O=C([N-]CO)NCCc1ccccc1	351.9
vinyl	C=CCNC(=O)NCCc1ccccc1	C=CC[N-]C(=O)NCCc1ccccc1	355.3
ethyl	CCCNC(=O)NCCc1ccccc1	CCC[N-]C(=O)NCCc1ccccc1	356.9
methyl	CCNC(=O)NCCc1ccccc1	CC[N-]C(=O)NCCc1ccccc1	357.2
dimethylamino	CN(C)CNC(=O)NCCc1ccccc1	CN(C)C[N-]C(=O)NCCc1ccccc1	360.6